Geometry, calculated (isolated molecules, Å, at the energy minimum)

30
C12H15NO2
O -0.65 -0.29 2.17
C 0.41 -2.62 -0.87
H 0.37 -1.86 3.06
H 0.37 -0.59 -0.72
N 0.69 -1.43 -0.28
H -2.93 1.50 -1.60
H 0.47 4.10 -1.45
H -0.74 -2.30 1.74
H 2.18 0.00 2.36
H -1.00 -3.20 -2.34
C -1.28 2.88 -1.66
H 2.14 0.53 0.67
C -0.01 -1.57 2.08
C -1.52 1.11 -0.03
H 1.31 2.88 0.52
H 0.35 1.45 2.59
C -0.09 3.26 -1.06
H -0.40 -1.54 -2.57
C 1.57 0.04 1.46
H -1.65 3.41 -2.53
O 0.62 -3.69 -0.30
H -2.08 0.28 0.38
C 0.24 0.74 1.76
C -2.00 1.81 -1.14
C -0.32 1.49 0.57
H 0.63 -2.93 -2.96
C -0.13 -2.55 -2.27
H 1.91 -2.12 1.24
C 1.13 -1.37 1.10
C 0.38 2.57 0.05
SMILES: CC(=O)N[C@@H]1CO[C@H](c2ccccc2)C1

29
C12H14O3
H -0.70 -1.49 0.12
H -2.46 0.82 1.12
C 2.67 -0.75 0.65
H 2.82 -1.55 1.37
H -0.52 -0.72 3.83
H -2.69 0.70 -2.50
C -0.47 0.50 1.98
H 2.05 2.11 -1.86
H -3.52 -0.44 -0.61
O 0.68 -0.29 1.79
H 4.09 0.72 -2.05
C -1.59 0.18 1.04
O -2.33 -1.29 -2.07
H 4.47 -1.12 -0.43
H -3.13 -2.16 -0.46
C -1.58 -0.85 0.19
C 3.59 -0.51 -0.36
C -2.72 -1.18 -0.72
C 1.30 1.07 -0.15
H -1.71 -0.22 -3.66
H -1.00 0.31 -2.13
O -1.71 0.91 3.99
H -0.23 1.57 1.94
C 2.23 1.30 -1.16
H 0.40 1.67 -0.10
C -1.91 -0.05 -2.61
C 3.37 0.53 -1.27
C -0.93 0.21 3.40
C 1.52 0.04 0.75
SMILES: COC/C=C/[C@@H](C=O)Oc1ccccc1

37
C15H17F2NO2
H 1.21 1.09 -3.97
H 0.01 2.91 0.70
H 1.33 -1.22 -3.59
H -2.37 0.15 -0.96
H -0.04 1.12 -0.68
H 0.98 2.42 4.84
O -0.30 1.20 -2.55
H 0.38 3.88 2.92
F 2.38 0.16 5.43
C -0.05 -1.05 -1.94
H -1.06 -0.35 -3.65
H -0.54 -3.14 -1.53
O 0.30 -1.84 0.30
H 1.41 -1.30 4.50
F 0.26 -0.25 5.74
C -0.85 -2.32 -2.17
N 0.17 0.42 0.02
C 1.25 -0.27 4.80
H -3.01 -2.28 -2.60
C -2.31 -1.85 -1.88
H 2.15 -0.87 -2.07
H -2.62 -2.18 -0.89
C 0.47 2.82 2.79
H -3.16 0.10 -2.53
C -2.32 -0.29 -1.95
C 0.71 0.06 2.40
H -0.74 -2.63 -3.21
C 0.26 2.27 1.53
C 0.38 0.89 1.33
H 0.79 -1.00 2.25
C -0.98 -0.05 -2.60
C 1.25 -0.67 -2.65
H 1.72 1.47 -2.32
C 0.14 -0.87 -0.42
C 0.91 0.63 3.66
C 0.80 2.00 3.86
C 1.06 0.85 -2.92
SMILES: O=C(Nc1cccc(C(F)F)c1)[C@@]12CCC[C@H]1OCC2

30
C8H14BrNO4S2
H 1.96 -0.25 2.41
H 0.47 0.77 -2.03
H 0.45 -1.60 -1.92
H -0.37 2.90 -1.96
H 0.03 -3.29 0.39
H 1.63 -3.13 -0.34
H 1.41 -2.92 1.40
C 0.68 -1.26 0.19
O -2.19 -0.41 1.02
O -2.06 3.44 -1.00
H -3.07 2.79 0.75
H 0.04 -0.91 1.01
O -3.41 0.64 -0.88
H 3.48 0.21 1.63
H -2.49 1.89 2.09
H -1.03 -1.65 -0.98
C 0.97 -2.74 0.43
H -1.18 0.26 -2.38
N -2.98 1.89 1.21
Br 3.19 -0.83 -1.15
C -1.17 2.66 -1.24
C -0.10 -1.10 -1.11
S -2.49 0.72 0.20
H 3.04 -1.50 1.78
C -0.42 0.32 -1.60
S 0.32 1.67 0.71
C -0.95 1.31 -0.56
O 1.66 1.00 0.03
C 1.93 -0.40 0.29
C 2.66 -0.49 1.61
SMILES: C[C@@H]1CC[C@@](C=O)(S(N)(=O)=O)SO[C@]1(C)Br

31
C11H16ClNOS
H -0.13 -2.90 -0.35
C 0.19 2.81 -2.87
C 0.31 0.97 0.49
C 2.73 0.05 2.88
Cl 2.50 1.61 -2.10
H -0.75 3.29 -2.60
C -1.42 -0.48 -0.09
H -0.02 1.99 -3.55
S -1.14 0.38 -1.55
C -1.96 -2.83 0.58
H -3.33 -1.17 0.57
C -0.57 -0.06 0.90
H -2.79 -3.52 0.69
H 2.19 0.39 3.75
C 2.45 0.52 1.66
H -2.41 -2.46 -1.69
H 1.83 2.42 0.92
H -1.54 -2.63 1.57
H 0.93 1.86 2.33
H -0.81 -4.37 -0.15
C 0.11 1.31 -0.83
H -0.57 -0.47 1.90
C 1.38 1.54 1.38
H 1.15 3.15 -0.98
C -2.50 -1.54 -0.03
H 2.99 0.16 0.80
H 3.50 -0.69 3.03
C 0.88 2.31 -1.62
H 0.82 3.53 -3.38
N -1.01 -3.40 -0.37
O -3.01 -1.80 -1.32
SMILES: C=CCc1cc([C@@H](O)CN)sc1[C@H](C)Cl